Electron affinities of radicals (computed, isolated molecules, 298.15 K, machine-learned potential, ±3 kJ/mol):

radical: anion; electron affinity (kJ/mol)
[NH]c1cc2ccc(Cc3ccccc3)cc2o1: [NH-]c1cc2ccc(Cc3ccccc3)cc2o1; 183